## Geometry (computed, isolated molecules, Å, at the energy minimum)

### Cc1ccc([SiH2]C[N+](=O)[O-])cc1, C8H11NO2Si

Rotational constants (GHz): 1.513, 0.482, 0.421

23
Cc1ccc([SiH2]C[N+](=O)[O-])cc1
C 1.28 -0.51 -0.74
H -0.93 -0.49 -4.16
C 0.64 -0.70 -1.97
O -0.57 2.88 1.57
H -1.40 -2.10 -3.63
C -1.48 -0.75 -0.86
C -1.42 -1.05 -3.36
H -2.47 -0.74 -3.32
H 1.35 1.78 3.66
H 2.84 -0.32 1.94
C 0.54 -0.45 0.45
H -2.56 -0.84 -0.90
H 1.23 -0.75 -2.87
H 0.84 -1.00 3.14
Si 1.38 -0.15 2.07
N -0.30 2.04 2.42
H -1.45 -0.52 1.26
H 1.72 2.36 2.00
C -0.74 -0.82 -2.04
O -1.11 1.46 3.11
C -0.85 -0.57 0.37
C 1.13 1.67 2.60
H 2.36 -0.42 -0.72

### ClC[SiH2]C1CC1, C4H9ClSi

Rotational constants (GHz): 4.669, 1.130, 1.032

15
ClC[SiH2]C1CC1
H -0.76 2.75 0.85
H -1.57 -1.28 0.04
C -0.98 1.79 0.41
C -0.39 1.47 -0.92
H -0.18 -1.39 2.01
H 1.04 -1.85 -1.40
Si -0.22 -1.00 0.59
H 0.24 2.21 -1.38
C 1.02 -2.07 -0.33
H 0.84 -3.14 -0.20
H -1.98 1.43 0.62
H 1.11 1.14 0.67
C 0.14 0.79 0.33
Cl 2.66 -1.74 0.31
H -0.98 0.88 -1.60

### ClC[SiH2]Cc1ccccc1, C8H11ClSi

Rotational constants (GHz): 1.673, 0.602, 0.499

21
ClC[SiH2]Cc1ccccc1
H -3.10 1.12 -1.79
H -3.53 -0.57 0.67
C 2.18 0.91 1.24
H 3.17 -0.67 2.30
C 0.93 -1.10 -0.21
C 2.46 -0.42 1.52
H 0.44 -1.88 -0.78
H -0.47 -0.21 -2.29
C 1.83 -1.42 0.79
H 2.05 -2.46 1.00
C 1.27 1.23 0.23
Si -2.06 0.86 -0.77
C -2.55 -0.67 0.21
C 0.64 0.24 -0.51
H 1.05 2.27 0.02
H -1.83 -0.91 0.98
H 2.66 1.70 1.80
C -0.38 0.59 -1.56
H -0.10 1.49 -2.09
H -2.00 2.00 0.17
Cl -2.64 -2.08 -0.90

### ClC[SiH2]c1ccc(Cl)cc1, C7H8Cl2Si

Rotational constants (GHz): 1.915, 0.364, 0.326

18
ClC[SiH2]c1ccc(Cl)cc1
H -0.79 -2.82 -0.45
Si 0.26 -1.98 0.17
C 0.09 -2.14 2.03
C -0.14 2.48 -1.11
Cl -1.56 -1.64 2.52
Cl -0.29 4.14 -1.56
C -1.17 0.41 -0.45
H 0.23 -3.16 2.38
C -1.29 1.75 -0.82
H -2.07 -0.15 -0.22
H 1.60 -2.46 -0.21
H 2.20 0.11 -0.62
H 1.99 2.48 -1.27
H -2.26 2.22 -0.88
C 0.08 -0.21 -0.37
H 0.79 -1.49 2.56
C 1.22 0.56 -0.67
C 1.11 1.89 -1.04

### Clc1ccc(C[SiH2]c2ccncc2)cc1, C12H12ClNSi

Rotational constants (GHz): 0.747, 0.305, 0.238

27
Clc1ccc(C[SiH2]c2ccncc2)cc1
H 2.67 2.43 0.46
H 0.26 -0.50 3.20
H -1.42 1.00 0.16
C 0.73 -1.04 1.17
C 0.07 1.94 -3.19
Si 1.47 1.61 0.70
H 0.71 2.15 1.85
C -1.71 1.27 -1.94
C -0.05 -1.07 2.33
H 2.51 -0.18 2.03
H 2.62 -0.53 0.31
H -1.81 -1.84 3.30
H 0.46 2.20 -4.17
H -2.75 0.98 -1.92
C 0.90 1.99 -2.08
C -1.62 -2.55 1.28
H 1.94 2.29 -2.20
C -0.86 -2.53 0.12
H 0.89 -1.76 -0.84
C -1.22 -1.82 2.40
Cl -3.07 -3.48 1.35
H -1.19 -3.11 -0.74
N -1.21 1.59 -3.14
C 1.95 -0.17 1.09
C 0.39 1.65 -0.82
C 0.30 -1.78 0.07
C -0.96 1.28 -0.77

### Clc1ccc([SiH2]CC2CC2)cc1, C10H13ClSi

Rotational constants (GHz): 1.343, 0.348, 0.307

25
Clc1ccc([SiH2]CC2CC2)cc1
C 1.15 1.06 0.96
C 1.92 2.08 0.42
H 2.33 -1.54 -0.86
H 1.82 3.10 0.77
C -1.98 0.64 -0.60
C 2.20 -0.53 -0.50
C -3.24 -0.17 -0.75
H 0.93 -2.90 1.13
C -2.26 -0.50 0.34
Si 0.18 -1.62 1.20
H -2.07 1.65 -0.22
H -3.30 -0.85 -1.58
Cl 3.78 3.05 -1.28
H -1.20 0.50 -1.33
H -1.98 -2.62 0.61
H 3.69 0.27 -1.84
H -4.18 0.30 -0.47
C 2.82 1.78 -0.59
C -1.42 -1.75 0.24
H -1.19 -1.96 -0.81
H -2.56 -0.22 1.34
C 1.27 -0.27 0.52
H 0.45 1.29 1.75
C 2.98 0.48 -1.06
H -0.12 -1.30 2.61